**Electron affinities of radicals (calculated, gas phase, 298.15 K, machine-learned potential, ±2 kJ/mol)**

radical: anion; electron affinity (kJ/mol)
N#C[C]1CCN(C(=O)O)CC1: N#C[C-]1CCN(C(=O)O)CC1; 159
C#CN1C[C](C(=O)O)CC1=O: C#CN1C[C-](C(=O)O)CC1=O; 218
C#CN1CC(C(=O)O)[CH]C1=O: C#CN1CC(C(=O)O)[CH-]C1=O; 239
[C]#CN1CC(C(=O)O)CC1=O: [C-]#CN1CC(C(=O)O)CC1=O; 295
N#CC1CCN(C([O])=O)CC1: N#CC1CCN(C(=O)[O-])CC1; 355
C#CN1CC(C([O])=O)CC1=O: C#CN1CC(C(=O)[O-])CC1=O; 393